**Computed reaction energies (gas phase, 298.15 K, ±3 kJ/mol)**

reaction                                         type                                ΔH (kJ/mol)  ΔG (kJ/mol)
N#CC(N)(CO)CCF + ClCl = N#CC(N)(CO)CC(F)Cl + Cl  chlorination of a saturated carbon  -121         -120
N#CC(N)(CO)CCF + C = CCCF + N#CC(N)CO            exchange of groups with methane     26           14